# Calculated bond lengths and angles (isolated molecules, atoms numbered as in the SMILES, hydrogens last)

## CN(C[C@H]1CC[C@H]1Sc1ccccc1)c1ccoc1

bond: length (Å)
C1-N2: 1.445
N2-C3: 1.452
C3-C4: 1.518
C4-C5: 1.550
C5-C6: 1.545
C6-C7: 1.543
C7-S8: 1.794
S8-C9: 1.764
C9:C10: 1.396
C10:C11: 1.389
C11:C12: 1.392
C12:C13: 1.390
C13:C14: 1.391
N2-C15: 1.391
C15:C16: 1.440
C16:C17: 1.354
C17:O18: 1.352
O18:C19: 1.370
C7-C4: 1.557
C14:C9: 1.395
C19:C15: 1.365
C1-H20: 1.100
C1-H21: 1.087
C1-H22: 1.090
C3-H23: 1.089
C3-H24: 1.101
C4-H25: 1.089
C5-H26: 1.089
C5-H27: 1.088
C6-H28: 1.086
C6-H29: 1.089
C7-H30: 1.089
C10-H31: 1.082
C11-H32: 1.081
C12-H33: 1.080
C13-H34: 1.081
C14-H35: 1.080
C16-H36: 1.075
C17-H37: 1.074
C19-H38: 1.073

angle: value (degrees)
C1-N2-C3: 115.0
C1-N2-C15: 113.8
C3-N2-C15: 116.7
N2-C3-C4: 113.1
C3-C4-C5: 111.5
C3-C4-C7: 115.9
C5-C4-C7: 87.4
C4-C5-C6: 89.3
C5-C6-C7: 88.1
C6-C7-S8: 113.9
C6-C7-C4: 89.1
S8-C7-C4: 122.3
C7-S8-C9: 103.1
S8-C9-C10: 117.2

## CN(C[C@H]1CC[C@@H]1Sc1ccccc1)c1ccoc1

bond: length (Å)
C1-N2: 1.448
N2-C3: 1.459
C3-C4: 1.515
C4-C5: 1.548
C5-C6: 1.546
C6-C7: 1.540
C7-S8: 1.807
S8-C9: 1.771
C9:C10: 1.396
C10:C11: 1.391
C11:C12: 1.391
C12:C13: 1.391
C13:C14: 1.390
N2-C15: 1.395
C15:C16: 1.439
C16:C17: 1.353
C17:O18: 1.352
O18:C19: 1.370
C7-C4: 1.540
C14:C9: 1.396
C19:C15: 1.364
C1-H20: 1.089
C1-H21: 1.099
C1-H22: 1.090
C3-H23: 1.093
C3-H24: 1.092
C4-H25: 1.092
C5-H26: 1.090
C5-H27: 1.087
C6-H28: 1.087
C6-H29: 1.089
C7-H30: 1.093
C10-H31: 1.081
C11-H32: 1.081
C12-H33: 1.081
C13-H34: 1.081
C14-H35: 1.081
C16-H36: 1.075
C17-H37: 1.074
C19-H38: 1.073

angle: value (degrees)
C1-N2-C3: 114.1
C1-N2-C15: 113.8
C3-N2-C15: 115.5
N2-C3-C4: 115.3
C3-C4-C5: 121.4
C3-C4-C7: 117.4
C5-C4-C7: 87.3
C4-C5-C6: 88.3
C5-C6-C7: 87.3
C6-C7-S8: 122.5
C6-C7-C4: 88.8
S8-C7-C4: 121.1
C7-S8-C9: 100.9
S8-C9-C10: 120.5

## C=COB(O)c1nnc(Cc2nn[nH]n2)c(C#N)n1

bond: length (Å)
C1=C2: 1.326
C2-O3: 1.375
O3-B4: 1.351
B4-O5: 1.351
B4-C6: 1.586
C6:N7: 1.338
N7:N8: 1.329
N8:C9: 1.326
C9-C10: 1.505
C10-C11: 1.484
C11:N12: 1.353
N12:N13: 1.307
N13:N14: 1.318
N14:N15: 1.322
C9:C16: 1.407
C16-C17: 1.443
C17#N18: 1.157
C16:N19: 1.319
N19:C6: 1.347
N15:C11: 1.324
C1-H20: 1.078
C1-H21: 1.079
C2-H22: 1.081
O5-H23: 0.964
C10-H24: 1.091
C10-H25: 1.090
N14-H26: 1.005

angle: value (degrees)
C1-C2-O3: 120.4
C2-O3-B4: 121.3
O3-B4-O5: 122.9
O3-B4-C6: 118.3
O5-B4-C6: 118.9
B4-C6-N7: 114.1
B4-C6-N19: 121.4
N7-C6-N19: 124.5
C6-N7-N8: 120.0
N7-N8-C9: 118.7
N8-C9-C10: 118.7
N8-C9-C16: 119.6
C10-C9-C16: 121.7
C9-C10-C11: 112.8

## N#C[C@H]1Cc2cnnnc21

bond: length (Å)
N1#C2: 1.156
C2-C3: 1.455
C3-C4: 1.590
C4-C5: 1.515
C5:C6: 1.369
C6:N7: 1.353
N7:N8: 1.317
N8:N9: 1.349
N9:C10: 1.311
C10-C3: 1.523
C10:C5: 1.380
C3-H11: 1.088
C4-H12: 1.086
C4-H13: 1.087
C6-H14: 1.080

angle: value (degrees)
N1-C2-C3: 177.9
C2-C3-C4: 115.1
C2-C3-C10: 116.8
C4-C3-C10: 85.5
C3-C4-C5: 86.6
C4-C5-C6: 150.4
C4-C5-C10: 93.6
C6-C5-C10: 116.0
C5-C6-N7: 117.5
C6-N7-N8: 122.7
N7-N8-N9: 122.6
N8-N9-C10: 114.3
N9-C10-C3: 138.7
N9-C10-C5: 127.0

## O=C=Cc1ccco1

bond: length (Å)
O1=C2: 1.159
C2=C3: 1.321
C3-C4: 1.446
C4:C5: 1.359
C5:C6: 1.434
C6:C7: 1.352
C7:O8: 1.367
O8:C4: 1.360
C3-H9: 1.078
C5-H10: 1.075
C6-H11: 1.075
C7-H12: 1.073

angle: value (degrees)
O1-C2-C3: 179.1
C2-C3-C4: 122.5
C3-C4-C5: 132.6
C3-C4-O8: 116.9
C5-C4-O8: 110.5
C4-C5-C6: 106.0
C5-C6-C7: 106.4
C6-C7-O8: 110.4
C7-O8-C4: 106.8

## CC(=O)[C@H]1CN[C@](C)(B(O)O)S1

bond: length (Å)
C1-C2: 1.503
C2=O3: 1.213
C2-C4: 1.521
C4-C5: 1.538
C5-N6: 1.451
N6-C7: 1.435
C7-C8: 1.519
C7-B9: 1.589
B9-O10: 1.367
B9-O11: 1.358
C7-S12: 1.921
S12-C4: 1.820
C1-H13: 1.090
C1-H14: 1.085
C1-H15: 1.091
C4-H16: 1.090
C5-H17: 1.088
C5-H18: 1.086
N6-H19: 1.015
C8-H20: 1.090
C8-H21: 1.090
C8-H22: 1.091
O10-H23: 0.956
O11-H24: 0.960

angle: value (degrees)
C1-C2-O3: 122.3
C1-C2-C4: 116.5
O3-C2-C4: 121.2
C2-C4-C5: 112.5
C2-C4-S12: 107.2
C5-C4-S12: 105.4
C4-C5-N6: 108.2
C5-N6-C7: 109.9
N6-C7-C8: 110.5
N6-C7-B9: 114.4
N6-C7-S12: 106.0
C8-C7-B9: 114.2
C8-C7-S12: 109.1
B9-C7-S12: 101.8